Relaxed molecules, calculated positions (Å). Atoms in the order of the SMILES, hydrogens last

atom  x (Å)   y (Å)   z (Å)
F1    4.089   -0.528  0.318
C2    3.303   0.590   0.074
C3    1.848   0.182   0.067
N4    1.060   1.367   -0.208
C5    -0.212  1.291   -0.264
C6    -1.128  0.167   -0.094
C7    -2.495  0.301   -0.203
C8    -3.196  -0.909  -0.004
C9    -2.351  -1.955  0.254
S10   -0.715  -1.473  0.257
H11   3.591   1.006   -0.889
H12   3.497   1.320   0.858
H13   1.694   -0.586  -0.697
H14   1.590   -0.255  1.037
H15   -0.735  2.221   -0.475
H16   -2.964  1.249   -0.421
H17   -4.269  -1.007  -0.049
H18   -2.606  -2.984  0.443

Bonds of each atom but hydrogen, with their lengths:
F1: C2 1.388
C2: F1 1.388, C3 1.511, H11 1.088, H12 1.089
C3: C2 1.511, N4 1.449, H13 1.094, H14 1.095
N4: C3 1.449, C5 1.275
C5: N4 1.275, C6 1.460, H15 1.088
C6: C5 1.460, C7 1.378, S10 1.727
C7: C6 1.378, C8 1.412, H16 1.080
C8: C7 1.412, C9 1.369, H17 1.078
C9: C8 1.369, S10 1.706, H18 1.077
S10: C6 1.727, C9 1.706

Double bond: N4=C5
Aromatic bonds: C6:C7, C6:S10, C7:C8, C8:C9, C9:S10

SMILES: FCC/N=C\c1cccs1

atom  x (Å)   y (Å)   z (Å)
C1    1.098   -4.939  1.952
C2    0.193   -4.081  1.108
O3    -0.753  -4.526  0.493
N4    0.532   -2.746  1.061
C5    -0.175  -1.828  0.302
C6    0.130   -0.520  0.237
C7    -0.629  0.401   -0.566
C8    -0.354  1.721   -0.661
C9    -1.157  2.591   -1.484
C10   -1.005  3.917   -1.676
C11   0.045   4.736   -1.055
O12   0.920   4.370   -0.306
O13   -0.072  6.030   -1.433
H14   1.700   -4.363  2.651
H15   0.488   -5.654  2.495
H16   1.761   -5.495  1.292
H17   1.320   -2.429  1.597
H18   -1.002  -2.264  -0.239
H19   0.971   -0.126  0.798
H20   -1.468  -0.005  -1.122
H21   0.476   2.151   -0.118
H22   -1.978  2.114   -2.008
H23   -1.687  4.446   -2.324
H24   0.647   6.499   -0.992

Bonds of each atom but hydrogen, with their lengths:
C1: C2 1.506, H14 1.088, H15 1.085, H16 1.088
C2: C1 1.506, O3 1.213, N4 1.378
O3: C2 1.213
N4: C2 1.378, C5 1.385, H17 1.004
C5: N4 1.385, C6 1.345, H18 1.080
C6: C5 1.345, C7 1.438, H19 1.085
C7: C6 1.438, C8 1.352, H20 1.085
C8: C7 1.352, C9 1.442, H21 1.081
C9: C8 1.442, C10 1.348, H22 1.085
C10: C9 1.348, C11 1.469, H23 1.079
C11: C10 1.469, O12 1.209, O13 1.353
O12: C11 1.209
O13: C11 1.353, H24 0.965

Double bonds: C2=O3, C5=C6, C7=C8, C9=C10, C11=O12

SMILES: CC(=O)N/C=C/C=C/C=C\C(=O)O

atom  x (Å)   y (Å)   z (Å)
C1    0.256   1.024   1.171
C2    1.068   0.066   0.720
C3    0.615   -1.072  -0.153
O4    -0.760  -1.000  -0.470
C5    -1.064  -0.151  -1.494
C6    -2.316  0.231   -1.750
C7    -3.517  -0.205  -0.963
N8    -4.412  -1.131  -1.666
C9    2.514   0.025   1.050
O10   3.253   -0.837  0.634
O11   2.917   1.022   1.847
C12   4.309   0.984   2.177
H13   0.638   1.816   1.797
H14   -0.792  1.020   0.914
H15   1.220   -1.105  -1.063
H16   0.766   -2.018  0.364
H17   -0.222  0.172   -2.097
H18   -2.465  0.868   -2.611
H19   -3.194  -0.686  -0.042
H20   -4.108  0.667   -0.680
H21   -4.755  -0.697  -2.514
H22   -3.886  -1.944  -1.958
H23   4.551   0.056   2.688
H24   4.912   1.061   1.276
H25   4.477   1.835   2.827

Bonds of each atom but hydrogen, with their lengths:
C1: C2 1.334, H13 1.079, H14 1.079
C2: C1 1.334, C3 1.504, C9 1.484
C3: C2 1.504, O4 1.413, H15 1.093, H16 1.089
O4: C3 1.413, C5 1.364
C5: O4 1.364, C6 1.334, H17 1.085
C6: C5 1.334, C7 1.501, H18 1.081
C7: C6 1.501, N8 1.467, H19 1.088, H20 1.091
N8: C7 1.467, H21 1.012, H22 1.011
C9: C2 1.484, O10 1.209, O11 1.339
O10: C9 1.209
O11: C9 1.339, C12 1.431
C12: O11 1.431, H23 1.087, H24 1.087, H25 1.084

Double bonds: C1=C2, C5=C6, C9=O10

SMILES: C=C(CO/C=C\CN)C(=O)OC

atom  x (Å)   y (Å)   z (Å)
C1    1.685   2.357   0.171
C2    1.397   1.354   -0.431
C3    1.065   0.112   -1.140
O4    2.153   -0.805  -1.126
C5    -0.179  -0.554  -0.616
C6    -0.913  -0.128  0.410
C7    -2.121  -0.853  0.883
Cl8   -1.886  -1.424  2.569
H9    1.947   3.244   0.693
H10   0.923   0.347   -2.196
H11   2.336   -1.018  -0.207
H12   -0.437  -1.471  -1.134
H13   -0.642  0.778   0.936
H14   -2.331  -1.730  0.278
H15   -2.996  -0.210  0.909

Bonds of each atom but hydrogen, with their lengths:
C1: C2 1.205, H9 1.062
C2: C1 1.205, C3 1.468
C3: C2 1.468, O4 1.423, C5 1.505, H10 1.091
O4: C3 1.423, H11 0.961
C5: C3 1.505, C6 1.332, H12 1.084
C6: C5 1.332, C7 1.486, H13 1.082
C7: C6 1.486, Cl8 1.796, H14 1.086, H15 1.086
Cl8: C7 1.796

Double bond: C5=C6
Triple bond: C1#C2

SMILES: C#C[C@@H](O)/C=C/CCl

atom  x (Å)   y (Å)   z (Å)
C1    -1.039  0.857   -3.617
C2    -2.008  1.103   -2.741
C3    -2.140  0.381   -1.433
N4    -1.016  -0.379  -1.068
C5    -1.161  -1.247  0.022
C6    -0.263  -1.456  0.996
Si7   1.343   -0.591  1.370
C8    1.966   0.456   -0.055
C9    1.087   0.508   2.856
C10   2.615   -1.903  1.760
N11   -2.441  1.491   -0.383
O12   -3.596  1.876   -0.316
O13   -1.505  1.912   0.272
H14   -0.991  1.401   -4.549
H15   -0.289  0.102   -3.429
H16   -2.771  1.844   -2.938
H17   -3.046  -0.222  -1.400
H18   -0.170  0.170   -1.044
H19   -2.096  -1.798  -0.009
H20   -0.558  -2.226  1.704
H21   2.063   -0.114  -0.981
H22   2.957   0.839   0.194
H23   1.327   1.324   -0.233
H24   0.359   1.288   2.628
H25   2.020   0.986   3.158
H26   0.711   -0.063  3.706
H27   3.567   -1.455  2.049
H28   2.793   -2.548  0.899
H29   2.281   -2.536  2.584

Bonds of each atom but hydrogen, with their lengths:
C1: C2 1.329, H14 1.080, H15 1.081
C2: C1 1.329, C3 1.500, H16 1.082
C3: C2 1.500, N4 1.405, N11 1.557, H17 1.089
N4: C3 1.405, C5 1.401, H18 1.009
C5: N4 1.401, C6 1.341, H19 1.086
C6: C5 1.341, Si7 1.862, H20 1.087
Si7: C6 1.862, C8 1.875, C9 1.866, C10 1.869
C8: Si7 1.875, H21 1.092, H22 1.091, H23 1.092
C9: Si7 1.866, H24 1.091, H25 1.091, H26 1.091
C10: Si7 1.869, H27 1.091, H28 1.090, H29 1.091
N11: C3 1.557, O12 1.219, O13 1.218
O12: N11 1.219
O13: N11 1.218

Double bonds: C1=C2, C5=C6, N11=O12

SMILES: C=C[C@@H](N/C=C\[Si](C)(C)C)[N+](=O)[O-]

atom  x (Å)   y (Å)   z (Å)
C1    2.813   0.499   -2.714
C2    1.814   1.320   -1.957
O3    1.905   2.499   -1.730
O4    0.779   0.559   -1.541
C5    -0.249  1.261   -0.788
C6    -1.489  0.444   -0.931
C7    -2.125  -0.110  0.100
C8    -1.637  0.016   1.504
S9    -1.332  -1.621  2.203
C10   -0.022  -2.277  1.218
O11   -2.507  -2.409  1.974
O12   -0.842  -1.431  3.538
C13   -0.429  0.879   1.664
C14   0.196   1.438   0.628
H15   3.567   1.151   -3.138
H16   2.315   -0.070  -3.496
H17   3.281   -0.211  -2.034
H18   -0.372  2.237   -1.260
H19   -1.870  0.318   -1.936
H20   -3.023  -0.692  -0.052
H21   -2.442  0.355   2.165
H22   -0.344  -2.332  0.183
H23   0.166   -3.271  1.618
H24   0.856   -1.646  1.327
H25   -0.073  1.031   2.674
H26   1.064   2.063   0.783

Bonds of each atom but hydrogen, with their lengths:
C1: C2 1.498, H15 1.083, H16 1.088, H17 1.089
C2: C1 1.498, O3 1.204, O4 1.350
O3: C2 1.204
O4: C2 1.350, C5 1.455
C5: O4 1.455, C6 1.492, C14 1.495, H18 1.091
C6: C5 1.492, C7 1.332, H19 1.082
C7: C6 1.332, C8 1.492, H20 1.081
C8: C7 1.492, S9 1.806, C13 1.493, H21 1.095
S9: C8 1.806, C10 1.765, O11 1.433, O12 1.435
C10: S9 1.765, H22 1.085, H23 1.088, H24 1.087
O11: S9 1.433
O12: S9 1.435
C13: C8 1.493, C14 1.333, H25 1.082
C14: C5 1.495, C13 1.333, H26 1.081

Double bonds: C2=O3, C6=C7, S9=O11, S9=O12, C13=C14

SMILES: CC(=O)O[C@H]1C=C[C@@H](S(C)(=O)=O)C=C1